**Proton affinities, calculated (gas phase, 298.15 K, ±0.6 kcal/mol)**

**N#Cc1ccc(-c2ccncn2)cc1**

ion formed: atom; proton affinity (kcal/mol)
N#Cc1ccc(-c2cc[nH+]cn2)cc1: N; 214.5
N#Cc1ccc(-c2ccnc[nH+]2)cc1: N; 212.0
[NH+]#Cc1ccc(-c2ccncn2)cc1: N; 194.1

**N#Cc1ccc(-c2nccc([SiH3])n2)cc1**

N#Cc1ccc(-c2nccc([SiH3])[nH+]2)cc1: N; 215.6
N#Cc1ccc(-c2nc([SiH3])cc[nH+]2)cc1: N; 213.3
[NH+]#Cc1ccc(-c2nccc([SiH3])n2)cc1: N; 198.2

**N#Cc1ccnc(O)n1**

N#Cc1cc[nH+]c(O)n1: N; 203.5
N#Cc1ccnc(O)[nH+]1: N; 201.8
[NH+]#Cc1ccnc(O)n1: N; 183.7
N#Cc1ccnc([OH2+])n1: O; 165.1